Calculated conformers (gas phase, atoms numbered as in the SMILES, hydrogens last, from a machine-learned potential, ±0.1 kcal/mol)

CS(=O)(=O)N1CC[C@H](c2ccccc2)CC1=O:

conformer: shape, relative energy (kcal/mol)
1: C1-S2-N5-C6 -135°; C7-C8-C9-C10 76°, 0.00
2: C1-S2-N5-C6 134°; C7-C8-C9-C10 -54°, 0.45
3: C1-S2-N5-C6 -109°; C7-C8-C9-C10 -58°, 0.51

C=C[C@H](O)[C@H](O)CCC(C)=O:

1: C1-C2-C3-O4 1°; C2-C3-O4-H16 -174°; C2-C3-C5-O6 -174°; C3-C5-O6-H18 -158°; C3-C5-C7-C8 -158°; hydrogen bond O4-H···O6 2.25 Å; hydrogen bond O6-H···O11 1.82 Å, 0.00
2: C1-C2-C3-O4 -116°; C2-C3-O4-H16 44°; C2-C3-C5-O6 62°; C3-C5-O6-H18 49°; C3-C5-C7-C8 -178°; hydrogen bond O6-H···O4 2.23 Å, 1.26
3: C1-C2-C3-O4 11°; C2-C3-O4-H16 -89°; C2-C3-C5-O6 68°; C3-C5-O6-H18 -59°; C3-C5-C7-C8 -171°; hydrogen bond O4-H···O6 2.20 Å, 1.70
4: C1-C2-C3-O4 -11°; C2-C3-O4-H16 -46°; C2-C3-C5-O6 -177°; C3-C5-O6-H18 -43°; C3-C5-C7-C8 -176°; hydrogen bond O6-H···O4 2.25 Å, 1.74
5: C1-C2-C3-O4 -10°; C2-C3-O4-H16 -46°; C2-C3-C5-O6 -52°; C3-C5-O6-H18 -155°; C3-C5-C7-C8 -156°; hydrogen bond O6-H···O11 1.83 Å, 2.02

CP(C)c1cc([C@H](O)Cc2nn[nH]n2)cnn1:

1: C1-P2-C4-C5 -125°; C5-C6-C7-O8 18°; C6-C7-O8-H26 -179°; C6-C7-C9-C10 -175°; C7-C9-C10-N11 -31°; hydrogen bond O8-H···N11 2.04 Å, 0.00
2: C1-P2-C4-C5 124°; C5-C6-C7-O8 9°; C6-C7-O8-H26 -77°; C6-C7-C9-C10 59°; C7-C9-C10-N11 46°; hydrogen bond O8-H···N11 2.05 Å, 0.16
3: C1-P2-C4-C5 131°; C5-C6-C7-O8 -165°; C6-C7-O8-H26 180°; C6-C7-C9-C10 -175°; C7-C9-C10-N11 -28°; hydrogen bond O8-H···N11 2.04 Å, 0.26
4: C1-P2-C4-C5 -133°; C5-C6-C7-O8 -169°; C6-C7-O8-H26 -179°; C6-C7-C9-C10 -173°; C7-C9-C10-N11 -33°; hydrogen bond O8-H···N11 2.04 Å, 0.27

C=CC[C@H](O)/C=C/C(=O)C(C)(C)C:

1: C1-C2-C3-C4 106°; C2-C3-C4-O5 -62°; C3-C4-O5-H20 45°; C3-C4-C6-C7 120°; C6-C7-C8-O9 2°, 0.00
2: C1-C2-C3-C4 117°; C2-C3-C4-O5 59°; C3-C4-O5-H20 178°; C3-C4-C6-C7 106°; C6-C7-C8-O9 -13°, 1.80
3: C1-C2-C3-C4 -117°; C2-C3-C4-O5 -170°; C3-C4-O5-H20 177°; C3-C4-C6-C7 112°; C6-C7-C8-O9 -3°, 1.89
4: C1-C2-C3-C4 109°; C2-C3-C4-O5 -178°; C3-C4-O5-H20 57°; C3-C4-C6-C7 117°; C6-C7-C8-O9 1°, 2.12
5: C1-C2-C3-C4 -117°; C2-C3-C4-O5 -167°; C3-C4-O5-H20 -60°; C3-C4-C6-C7 132°; C6-C7-C8-O9 6°, 2.15

C=CC[C@H](O)/C=C\C(=O)C(C)(C)C:

1: C1-C2-C3-C4 -121°; C2-C3-C4-O5 -175°; C3-C4-O5-H20 169°; C3-C4-C6-C7 -167°; C6-C7-C8-O9 -23°; hydrogen bond O5-H···O9 1.97 Å, 0.00
2: C1-C2-C3-C4 5°; C2-C3-C4-O5 -174°; C3-C4-O5-H20 169°; C3-C4-C6-C7 -168°; C6-C7-C8-O9 -23°; hydrogen bond O5-H···O9 1.98 Å, 0.69
3: C1-C2-C3-C4 -124°; C2-C3-C4-O5 -60°; C3-C4-O5-H20 -67°; C3-C4-C6-C7 87°; C6-C7-C8-O9 -6°; hydrogen bond O5-H···O9 1.79 Å, 1.39

CCc1ccc(-c2cccs2)cc1:

1: C1-C2-C3-C4 92°; C5-C6-C7-C8 -27°, 0.00
2: C1-C2-C3-C4 104°; C5-C6-C7-C8 156°, 0.09